**Molecules in contact, calculated (isolated molecules, best geometry found, against the relaxed molecules far apart, ±0.004 eV)**

pair: energy gained on contact (eV) | closest contact
CS/C=N/O with CBr (bromomethane): 0.191 | H···Br 2.53 Å